**Heats of reaction (calculated, isolated molecules, 298.15 K, ±1 kcal/mol)**

reaction: type | ΔH (kcal/mol) | ΔG (kcal/mol) | log10 K
CC(=O)Nc1ccc2ccc(S)cc2n1 + O = CC(=O)O + Nc1ccc2ccc(S)cc2n1: hydrolysis of the C(=O)-N bond | 0.8 | -0.6 | 0.4
CC(=O)Nc1ccc2ccc(S)cc2n1 + O[N+](=O)[O-] = CC(=O)Nc1nc2cc(S)ccc2cc1[N+](=O)[O-] + O: nitration of the aromatic ring with nitric acid | -23.7 | -21.3 | 15.6
CC(=O)Nc1ccc2ccc(S)cc2n1 + ClCl = O=C(CCl)Nc1ccc2ccc(S)cc2n1 + Cl: chlorination of a saturated carbon | -26.2 | -24.9 | 18.3
CC(=O)Nc1ccc2ccc(S)cc2n1 + O[N+](=O)[O-] = CC(=O)Nc1cc([N+](=O)[O-])c2ccc(S)cc2n1 + O: nitration of the aromatic ring with nitric acid | -24.6 | -23.2 | 17.0
CC(=O)Oc1ccc2ccc(Br)nc2c1 + C = CC + O=COc1ccc2ccc(Br)nc2c1: exchange of groups with methane | 10.4 | 10.2 | -7.5
CC(=O)Oc1ccc2ccc(Br)nc2c1 + O[N+](=O)[O-] = CC(=O)Oc1ccc2ccc(Br)nc2c1[N+](=O)[O-] + O: nitration of the aromatic ring with nitric acid | -21.7 | -20.3 | 14.9
CC(=O)Oc1ccc2ccc(Br)nc2c1 + ClCl = CC(=O)Oc1ccc2cc(Cl)c(Br)nc2c1 + Cl: chlorination of the aromatic ring | -26.1 | -25.4 | 18.6
CC(=O)Oc1ccc2ccc(Br)nc2c1 + O = CC(=O)O + Oc1ccc2ccc(Br)nc2c1: hydrolysis of the C(=O)-O bond | -3.1 | -4.4 | 3.2
CC(=O)Oc1ccc2ccc(C(=O)O)cc2n1 + O[N+](=O)[O-] = CC(=O)Oc1cc([N+](=O)[O-])c2ccc(C(=O)O)cc2n1 + O: nitration of the aromatic ring with nitric acid | -23.6 | -22.2 | 16.3
CC(=O)Oc1ccc2ccc(C(=O)O)cc2n1 + CN = CNC(=O)c1ccc2ccc(OC(C)=O)nc2c1 + O: condensation of the acid with methylamine | -6.2 | -5.7 | 4.2
CC(=O)Oc1ccc2ccc(C(=O)O)cc2n1 + ClCl = CC(=O)Oc1nc2cc(C(=O)O)ccc2cc1Cl + Cl: chlorination of the aromatic ring | -27.3 | -26.6 | 19.5
CC(=O)Oc1ccc2ccc(C(=O)O)cc2n1 + O[N+](=O)[O-] = CC(=O)Oc1nc2cc(C(=O)O)ccc2cc1[N+](=O)[O-] + O: nitration of the aromatic ring with nitric acid | -24.2 | -22.2 | 16.3
CC(=O)Oc1ccc2ccc(C(=O)O)nc2c1 + O[N+](=O)[O-] = CC(=O)Oc1cc([N+](=O)[O-])c2ccc(C(=O)O)nc2c1 + O: nitration of the aromatic ring with nitric acid | -24.4 | -22.9 | 16.8
CC(=O)Oc1ccc2ccc(C(=O)O)nc2c1 + C = CC(=O)Oc1ccc2ccc(C)nc2c1 + O=CO: exchange of groups with methane | 8.7 | 5.6 | -4.1
CC(=O)Oc1ccc2ccc(C(=O)O)nc2c1 + CN = CNC(=O)c1ccc2ccc(OC(C)=O)cc2n1 + O: condensation of the acid with methylamine | -9.5 | -9.1 | 6.7
CC(=O)Oc1ccc2ccc(C(=O)O)nc2c1 + O = CC(=O)O + O=C(O)c1ccc2ccc(O)cc2n1: hydrolysis of the C(=O)-O bond | -3.1 | -4.4 | 3.2
CC(=O)Oc1ccc2ccc(C(C)=O)cc2n1 + NO = CC(=O)Oc1ccc2ccc(C(C)=NO)cc2n1 + O: oxime formation | -10.5 | -8.9 | 6.5
CC(=O)Oc1ccc2ccc(C(C)=O)cc2n1 + CN = CN=C(C)c1ccc2ccc(OC(C)=O)nc2c1 + O: imine formation with methylamine | -0.3 | 1.0 | -0.7
CC(=O)Oc1ccc2ccc(C(C)=O)cc2n1 + O[N+](=O)[O-] = CC(=O)Oc1ccc2cc([N+](=O)[O-])c(C(C)=O)cc2n1 + O: nitration of the aromatic ring with nitric acid | -23.1 | -21.7 | 15.9
CC(=O)Oc1ccc2ccc(C(C)=O)cc2n1 + O[N+](=O)[O-] = CC(=O)Oc1ccc2c([N+](=O)[O-])cc(C(C)=O)cc2n1 + O: nitration of the aromatic ring with nitric acid | -25.5 | -24.1 | 17.7
CC(=O)Oc1ccc2ccc(C(N)=O)nc2c1 + O[N+](=O)[O-] = CC(=O)Oc1cc2nc(C(N)=O)ccc2cc1[N+](=O)[O-] + O: nitration of the aromatic ring with nitric acid | -25.3 | -23.2 | 17.0
CC(=O)Oc1ccc2ccc(C(N)=O)nc2c1 + ClCl = CC(=O)Oc1ccc2c(Cl)cc(C(N)=O)nc2c1 + Cl: chlorination of the aromatic ring | -28.9 | -28.4 | 20.8
CC(=O)Oc1ccc2ccc(C(N)=O)nc2c1 + ClCl = CC(=O)Oc1cc2nc(C(N)=O)ccc2cc1Cl + Cl: chlorination of the aromatic ring | -27.8 | -27.0 | 19.8
CC(=O)Oc1ccc2ccc(C(N)=O)nc2c1 + O = CC(=O)O + NC(=O)c1ccc2ccc(O)cc2n1: hydrolysis of the C(=O)-O bond | -2.9 | -4.2 | 3.1